Distorted molecules, calculated positions (nm) and forces (kJ/mol/nm, ±9). Atoms in the order of the SMILES, hydrogens last

CO[C@@H](C=O)/C=C/C(F)(F)F

Energy above the relaxed shape: 29.6 kJ/mol

C1: at (0.1082, 0.2492, 0.0267); force (1332, 1056, -1328)
O2: at (0.0912, 0.1128, 0.0208); force (-2046, -1566, -456)
C3: at (-0.0477, 0.0813, -0.0081); force (824, -149, 243)
C4: at (-0.0807, 0.1088, -0.1542); force (242, 821, -715)
O5: at (-0.1885, 0.1442, -0.1961); force (430, -367, 430)
C6: at (-0.0731, -0.0629, 0.0123); force (2990, -1982, 855)
C7: at (0.0261, -0.1527, 0.0465); force (-2298, 1815, -742)
C8: at (0.0001, -0.2967, 0.0630); force (-1042, -729, 935)
F9: at (-0.1285, -0.3303, 0.0374); force (355, 292, 301)
F10: at (0.0275, -0.3371, 0.1906); force (-220, 324, -676)
F11: at (0.0728, -0.3727, -0.0159); force (692, -212, -492)
H12: at (0.0831, 0.2994, -0.0706); force (59, -269, 790)
H13: at (0.0542, 0.2923, 0.1071); force (-714, 550, 718)
H14: at (0.2148, 0.2639, 0.0451); force (-129, 180, -51)
H15: at (-0.1184, 0.1345, 0.0557); force (164, 431, 36)
H16: at (0.0075, 0.0984, -0.2224); force (-333, -144, 284)
H17: at (-0.1705, -0.0983, -0.0039); force (-1145, -293, -223)
H18: at (0.1244, -0.1199, 0.0662); force (839, 241, 93)

Bond to hydrogen, length, relaxed length, force on H away from its neighbour:
C1–H12 0.1123 0.1094 -818
C1–H13 0.1060 0.1092 1132
C1–H14 0.1092 0.1084 -110
C3–H15 0.1091 0.1097 125
C4–H16 0.1120 0.1105 -422
C6–H17 0.1049 0.1082 1197
C7–H18 0.1055 0.1079 874

Cc1ccc([C@@H](O)Cc2ccncc2)cc1

Energy above the relaxed shape: 1036.8 kJ/mol

C1: at (0.2548, -0.2681, 0.2385); force (8681, -5377, -22718)
C2: at (0.1565, -0.2192, 0.1185); force (-3911, -2462, 7918)
C3: at (0.1781, -0.1561, 0.0096); force (-6003, 4214, -3079)
C4: at (0.0760, -0.0639, -0.0718); force (1044, -5425, 5388)
C5: at (-0.0523, -0.1014, -0.0536); force (-701, -3372, 6990)
C6: at (-0.1712, -0.0633, -0.1170); force (4833, 8221, -4676)
O7: at (-0.2746, -0.1395, -0.1394); force (-2737, 483, 871)
C8: at (-0.2029, 0.0856, -0.0709); force (-3871, -1597, 1108)
C9: at (-0.1013, 0.1945, -0.0624); force (-262, -3537, 4301)
C10: at (-0.0886, 0.2613, -0.1740); force (5517, 4631, 3792)
C11: at (0.0025, 0.3690, -0.1631); force (3215, -594, 2129)
N12: at (0.0857, 0.3920, -0.0491); force (-529, -737, -2155)
C13: at (0.0834, 0.3046, 0.0564); force (-3461, 933, -1819)
C14: at (-0.0201, 0.2150, 0.0633); force (-1938, -2793, -1308)
C15: at (-0.0895, -0.1722, 0.0772); force (1894, -1521, 311)
C16: at (0.0179, -0.2275, 0.1694); force (-3613, 2021, -4722)
H17: at (0.2767, -0.3807, 0.1938); force (-464, 2425, 2301)
H18: at (0.3421, -0.2096, 0.2009); force (-36, -525, 1476)
H19: at (0.2199, -0.2493, 0.3112); force (-7561, 3611, 16625)
H20: at (0.2699, -0.1436, -0.0091); force (6753, 1136, -2141)
H21: at (0.1046, -0.0561, -0.1638); force (1895, 1743, -5180)
H22: at (-0.1042, -0.0248, -0.2190); force (-2256, -901, 690)
H23: at (-0.2279, -0.2128, -0.1660); force (422, -3476, -1189)
H24: at (-0.2909, 0.1080, -0.1445); force (1434, 215, 1389)
H25: at (-0.2477, 0.0726, 0.0325); force (117, 179, -932)
H26: at (-0.1413, 0.2575, -0.2528); force (-3728, -973, -5396)
H27: at (0.0446, 0.4141, -0.2526); force (-619, 732, 264)
H28: at (0.1261, 0.3252, 0.1486); force (1744, 729, 1052)
H29: at (-0.0408, 0.1440, 0.1568); force (474, 1597, -2210)
H30: at (-0.2053, -0.2003, 0.0837); force (2667, 729, 450)
H31: at (-0.0315, -0.2743, 0.2533); force (1002, -309, 474)

Bond to hydrogen, length, relaxed length, force on H away from its neighbour:
C1–H17 0.1231 0.1091 -3136
C1–H18 0.1116 0.1088 -801
C1–H19 0.0828 0.1089 18603
C3–H20 0.0945 0.1084 7133
C4–H21 0.0967 0.1083 5632
C6–H22 0.1280 0.1096 -2002
O7–H23 0.0909 0.0960 3368
C8–H24 0.1169 0.1091 -1913
C8–H25 0.1134 0.1091 -916
C10–H26 0.0949 0.1082 6592
C11–H27 0.1087 0.1082 -153
C13–H28 0.1037 0.1083 1799
C14–H29 0.1192 0.1083 -2767
C15–H30 0.1193 0.1082 -2735
C16–H31 0.1080 0.1083 44

Cc1ccc(C(=O)OO)cc1

Energy above the relaxed shape: 135.5 kJ/mol

C1: at (-0.0059, 0.1217, 0.3032); force (-286, 68, -184)
C2: at (-0.0014, 0.0628, 0.1652); force (3979, -1379, 1889)
C3: at (0.1087, -0.0120, 0.1231); force (806, -258, 459)
C4: at (0.1143, -0.0642, -0.0052); force (49, -41, -64)
C5: at (0.0091, -0.0420, -0.0939); force (236, -432, -794)
C6: at (0.0201, -0.0997, -0.2292); force (100, -62, -31)
O7: at (0.1113, -0.1672, -0.2710); force (18, -30, -53)
O8: at (-0.0861, -0.0686, -0.3065); force (9, -5, 5)
O9: at (-0.0710, -0.1264, -0.4370); force (-6, 9, 26)
C10: at (-0.1018, 0.0323, -0.0532); force (1339, -2293, -4159)
C11: at (-0.0890, 0.0723, 0.0691); force (-8884, 6070, 3671)
H12: at (0.0502, 0.0607, 0.3738); force (-7, -20, -95)
H13: at (-0.1084, 0.1304, 0.3388); force (-23, 12, -30)
H14: at (0.0379, 0.2216, 0.3035); force (-17, -12, -34)
H15: at (0.1904, -0.0296, 0.1916); force (119, -75, -27)
H16: at (0.1992, -0.1223, -0.0383); force (-24, 15, 12)
H17: at (0.0156, -0.1711, -0.4257); force (-2, 2, 4)
H18: at (-0.1836, 0.0490, -0.1216); force (-55, 168, 356)
H19: at (-0.1925, 0.1408, 0.1070); force (2646, -1736, -950)

Bond to hydrogen, length, relaxed length, force on H away from its neighbour:
C1–H12 0.1089 0.1089 -54
C1–H13 0.1089 0.1089 13
C1–H14 0.1091 0.1091 -18
C3–H15 0.1081 0.1081 85
C4–H16 0.1081 0.1081 -31
O9–H17 0.0981 0.0981 -2
C10–H18 0.1079 0.1079 -158
C11–H19 0.1298 0.1081 -3304

Nc1cc(Br)on1

Energy above the relaxed shape: 464.6 kJ/mol

N1: at (0.0782, -0.0910, 0.1406); force (3783, -2155, 1811)
C2: at (0.0018, -0.0556, 0.0211); force (25522, 13905, 10028)
C3: at (0.0255, 0.0807, -0.0261); force (572, 2945, -1459)
C4: at (-0.0855, 0.0907, -0.1065); force (3037, -678, 1465)
Br5: at (-0.1227, 0.2160, -0.2235); force (-869, 2123, -1761)
O6: at (-0.1557, -0.0184, -0.1121); force (-873, -1937, 1398)
N7: at (-0.0877, -0.1064, -0.0017); force (-24439, -13388, -8552)
H8: at (0.1905, -0.0721, 0.1497); force (-3705, 12, -1232)
H9: at (0.0779, -0.1922, 0.1840); force (-891, 2371, -1777)
H10: at (0.1064, 0.1745, -0.0161); force (-2137, -3200, 78)

Bond to hydrogen, length, relaxed length, force on H away from its neighbour:
N1–H8 0.1142 0.1005 -3738
N1–H9 0.1101 0.1008 -2877
C3–H10 0.1243 0.1073 -3800

COC(=O)C[Si](C)(C)C

Energy above the relaxed shape: 125.6 kJ/mol

C1: at (-0.1593, -0.2667, 0.1730); force (1528, 4575, 2537)
O2: at (-0.1583, -0.1682, 0.0689); force (399, -826, -997)
C3: at (-0.0402, -0.1698, -0.0101); force (-4396, 989, 2647)
O4: at (0.0500, -0.2356, 0.0222); force (2908, -2010, 128)
C5: at (-0.0546, -0.0662, -0.1052); force (2784, 1071, -4207)
Si6: at (0.0470, 0.0887, -0.0562); force (-338, 85, 1006)
C7: at (0.2283, 0.0507, -0.0435); force (242, 3784, -2729)
C8: at (-0.0181, 0.1425, 0.1102); force (473, -1400, 2710)
C9: at (0.0097, 0.2275, -0.1720); force (1266, 308, -801)
H10: at (-0.1411, -0.3616, 0.1417); force (194, -2590, -989)
H11: at (-0.0737, -0.2334, 0.2452); force (-1291, -962, -985)
H12: at (-0.2509, -0.2474, 0.2280); force (-147, -502, -233)
H13: at (0.0009, -0.1014, -0.2020); force (-715, 526, 1446)
H14: at (-0.1506, -0.0376, -0.1413); force (-885, -59, 413)
H15: at (0.2450, -0.0273, 0.0171); force (746, -2900, 1904)
H16: at (0.2869, 0.1400, -0.0043); force (-828, -924, -370)
H17: at (0.2669, 0.0350, -0.1478); force (-150, -204, 932)
H18: at (-0.0037, 0.0641, 0.2006); force (-32, 1332, -2110)
H19: at (-0.1258, 0.1567, 0.1139); force (-121, 270, -279)
H20: at (0.0323, 0.2327, 0.1495); force (-277, -203, -362)
H21: at (0.0440, 0.2088, -0.2756); force (-246, 85, 442)
H22: at (-0.0934, 0.2486, -0.1724); force (-1509, -83, -223)
H23: at (0.0509, 0.3245, -0.1415); force (396, -362, 119)

Bond to hydrogen, length, relaxed length, force on H away from its neighbour:
C1–H10 0.1016 0.1088 2759
C1–H11 0.1168 0.1086 -1829
C1–H12 0.1086 0.1085 -83
C5–H13 0.1170 0.1090 -1694
C5–H14 0.1065 0.1088 642
C7–H15 0.1002 0.1090 3534
C7–H16 0.1138 0.1092 -1279
C7–H17 0.1123 0.1091 -889
C8–H18 0.1205 0.1090 -2453
C8–H19 0.1087 0.1091 146
C8–H20 0.1105 0.1092 -421
C9–H21 0.1107 0.1090 -504
C9–H22 0.1052 0.1090 1463
C9–H23 0.1097 0.1091 -138

CC(=O)Oc1cc(-c2ccc(C)cc2)n[nH]1

Energy above the relaxed shape: 87.7 kJ/mol

C1: at (0.1750, 0.5789, 0.0475); force (223, -752, 339)
C2: at (0.2068, 0.4280, 0.0560); force (-7042, 5751, -1884)
O3: at (0.3067, 0.3866, 0.0828); force (8240, -3942, 2220)
O4: at (0.0963, 0.3613, 0.0259); force (-1419, -2122, -345)
C5: at (0.0960, 0.2205, 0.0262); force (-1382, 1722, -265)
C6: at (-0.0158, 0.1408, -0.0031); force (2713, 77, 853)
C7: at (0.0406, 0.0099, 0.0131); force (25, 2020, -344)
C8: at (-0.0251, -0.1141, -0.0068); force (-3082, -1450, -814)
C9: at (-0.1621, -0.1191, -0.0470); force (560, -1618, 25)
C10: at (-0.2286, -0.2442, -0.0679); force (18, 1414, 381)
C11: at (-0.1629, -0.3636, -0.0429); force (393, 681, 157)
C12: at (-0.2292, -0.4936, -0.0643); force (-658, -344, 80)
C13: at (-0.0291, -0.3565, 0.0011); force (-1749, -1117, -772)
C14: at (0.0336, -0.2379, 0.0135); force (1579, 988, 500)
N15: at (0.1683, 0.0160, 0.0436); force (1419, -488, 683)
N16: at (0.2032, 0.1471, 0.0560); force (-2343, -1713, -834)
H17: at (0.0942, 0.6032, 0.1167); force (199, 24, -49)
H18: at (0.2664, 0.6337, 0.0696); force (-206, -11, 76)
H19: at (0.1414, 0.6024, -0.0520); force (-140, 91, -365)
H20: at (-0.1139, 0.1722, -0.0249); force (-635, 264, -197)
H21: at (-0.2199, -0.0320, -0.0647); force (-202, 751, -63)
H22: at (-0.3360, -0.2431, -0.0955); force (854, -35, 85)
H23: at (-0.2197, -0.5271, -0.1661); force (275, -211, -421)
H24: at (-0.1898, -0.5683, 0.0019); force (325, -452, 181)
H25: at (-0.3362, -0.4913, -0.0461); force (-152, 273, 114)
H26: at (0.0193, -0.4503, 0.0192); force (450, -163, 164)
H27: at (0.1363, -0.2362, 0.0423); force (586, -79, 242)
H28: at (0.2940, 0.1741, 0.0796); force (1151, 440, 253)

Bond to hydrogen, length, relaxed length, force on H away from its neighbour:
C1–H17 0.1091 0.1088 -173
C1–H18 0.1088 0.1084 -163
C1–H19 0.1076 0.1088 401
C6–H20 0.1053 0.1073 711
C9–H21 0.1060 0.1082 738
C10–H22 0.1109 0.1082 -849
C12–H23 0.1076 0.1090 488
C12–H24 0.1073 0.1088 546
C12–H25 0.1086 0.1088 175
C13–H26 0.1071 0.1083 374
C14–H27 0.1067 0.1080 628
N16–H28 0.0976 0.1002 1253

NC(=O)[C@@H](N)c1ccccc1

Energy above the relaxed shape: 1132.8 kJ/mol

N1: at (-0.0337, 0.1582, 0.2516); force (5172, -951, 460)
C2: at (-0.0969, 0.1358, 0.1373); force (-8176, 701, 694)
O3: at (-0.2314, 0.1303, 0.1224); force (5270, -401, 1258)
C4: at (-0.0318, 0.1526, 0.0129); force (6030, -4051, -2030)
N5: at (0.1174, 0.2211, 0.0407); force (9504, -22587, -7331)
C6: at (0.0085, -0.0012, -0.0490); force (-4219, 417, -1324)
C7: at (-0.1050, -0.0751, -0.1195); force (-3605, 16629, 6229)
C8: at (-0.1032, -0.1844, -0.1688); force (-1936, -10077, -3707)
C9: at (0.0044, -0.2518, -0.1267); force (774, -9672, -4713)
C10: at (0.1044, -0.2072, -0.0631); force (8976, -2992, 2053)
C11: at (0.1200, -0.0797, -0.0385); force (1361, 7907, 5202)
H12: at (0.0846, 0.1557, 0.2294); force (-4139, 175, 789)
H13: at (-0.0604, 0.1197, 0.3433); force (-295, 398, -1088)
H14: at (-0.0967, 0.1955, -0.0588); force (-158, 838, -633)
H15: at (0.1714, 0.1970, -0.0572); force (-1854, 1878, 3183)
H16: at (0.0771, 0.2853, 0.0551); force (-9922, 21319, 3515)
H17: at (-0.2344, 0.0061, -0.1057); force (3622, -2249, -626)
H18: at (-0.1821, -0.2507, -0.2022); force (-360, 845, -579)
H19: at (0.0315, -0.3757, -0.1782); force (-1324, 3481, 1713)
H20: at (0.2131, -0.2608, -0.0415); force (-3208, 331, -665)
H21: at (0.2018, -0.0242, 0.0387); force (-1513, -1940, -2403)

Bond to hydrogen, length, relaxed length, force on H away from its neighbour:
N1–H12 0.1204 0.1004 -4216
N1–H13 0.1030 0.1003 -1041
C4–H14 0.1058 0.1092 866
N5–H15 0.1144 0.1012 -3996
N5–H16 0.0772 0.1012 23578
C7–H17 0.1534 0.1081 -4302
C8–H18 0.1083 0.1079 -76
C9–H19 0.1369 0.1081 -4057
C10–H20 0.1231 0.1081 -3093
C11–H21 0.1254 0.1081 -3324

O=C1N[C@@H](O)[C@H]1[C@@H]1CO1

Energy above the relaxed shape: 32.8 kJ/mol

O1: at (0.2076, 0.1286, -0.0258); force (9, 14, -58)
C2: at (0.1204, 0.0762, 0.0382); force (162, 19, 377)
N3: at (0.0480, 0.1153, 0.1472); force (-16, 88, 30)
C4: at (-0.0327, -0.0058, 0.1570); force (-55, 31, -56)
O5: at (-0.1694, 0.0113, 0.1418); force (11, 12, -5)
C6: at (0.0478, -0.0596, 0.0342); force (954, 851, 679)
C7: at (-0.0278, -0.0796, -0.0880); force (-2780, -4997, 558)
C8: at (-0.0021, -0.0269, -0.2166); force (759, 929, -1266)
O9: at (-0.1109, 0.0216, -0.1365); force (-191, 1111, -75)
H10: at (0.0516, 0.1990, 0.2033); force (-24, -8, -9)
H11: at (-0.0186, -0.0603, 0.2500); force (9, -17, -17)
H12: at (-0.1848, 0.0516, 0.0555); force (-21, -5, 28)
H13: at (0.1142, -0.1426, 0.0580); force (-87, -19, -136)
H14: at (-0.0875, -0.1828, -0.0877); force (1303, 1948, 61)
H15: at (-0.0329, -0.0766, -0.3075); force (55, -168, 127)
H16: at (0.0825, 0.0400, -0.2229); force (-88, 212, -238)

Bond to hydrogen, length, relaxed length, force on H away from its neighbour:
N3–H10 0.1008 0.1008 -13
C4–H11 0.1087 0.1087 -5
O5–H12 0.0965 0.0965 -24
C6–H13 0.1089 0.1089 -68
C7–H14 0.1192 0.1085 -2338
C8–H15 0.1081 0.1081 -45
C8–H16 0.1080 0.1080 76